**Enthalpies of isomers (computed, gas phase, 298.15 K, ±0.3 kcal/mol)**

C17H22N4O2:

isomer	enthalpy above the lowest of these (kcal/mol)
OC#CC(=C/c1nnno1)/N=C/[C@@H]1CCCCC[C@@H]2CCC[C@@H]21	3.1
OC#CC(=C/c1nnno1)/N=C\[C@@H]1CCCCC[C@H]2CCC[C@@H]21	1.6
OC#CC(=C\c1nnno1)/N=C/[C@@H]1CCCCC[C@@H]2CCC[C@@H]21	0.8
OC#CC(=C/c1nnno1)/N=C\[C@@H]1CCCCC[C@@H]2CCC[C@H]21	0.0

C16H30N2O2:

isomer	enthalpy above the lowest of these (kcal/mol)
COC1(N[C@@H](C(C)=O)[C@@]2(C)CCCCCN2)CCCC1	2.7
COC1(N[C@@H](C(C)=O)[C@]2(C)CCCCCN2)CCCC1	0.0

C16H27NO2:

isomer	enthalpy above the lowest of these (kcal/mol)
CCO[C@@H]1CC[C@@H]2CO[C@@H](/C=N\C3CCCC3)C[C@H]21	5.3
CCO[C@@H]1CC[C@@H]2CO[C@@H](/C=N\C3CCCC3)C[C@@H]21	3.1
CCO[C@@H]1CC[C@@H]2CO[C@H](/C=N\C3CCCC3)C[C@@H]21	2.9
CCO[C@@H]1CC[C@@H]2CO[C@@H](/C=N/C3CCCC3)C[C@@H]21	0.0

C7H9BO2:

isomer	enthalpy above the lowest of these (kcal/mol)
C=C(/C=C\C#CC)B(O)O	0.1
C=C(/C=C/C#CC)B(O)O	0.0